Reaction energies (calculated, isolated molecules, 298.15 K, machine-learned potential, ±0.6 kcal/mol)

reaction: reaction enthalpy (kcal/mol)
- Clc1cc(Cl)c(Cl)[nH]1 + Cl (hydrogen chloride) → Clc1ccc(Cl)[nH]1 + ClCl (chlorine): 25.8
- O=[N+]([O-])c1cc(Cl)[nH]c1Cl + O (water) → Clc1ccc(Cl)[nH]1 + O[N+](=O)[O-] (nitric acid): 26.2